**Computed vibrations (gas phase, harmonic)**

CCc1cnc(CCN2CC[C@]34CNCS[C@H]3CCC[C@@H]4C2)nn1, C18H29N5S:

Vibrational wavenumbers, cm⁻¹: 13, 20, 28, 48, 52, 74, 87, 137, 144, 182, 185, 212, 222, 229, 252, 264, 296, 300, 316, 328, 350, 363, 371, 381, 411, 414, 418, 439, 466, 472, 479, 498, 534, 561, 600, 608, 647, 656, 661, 720, 737, 768, 787, 795, 816, 835, 849, 850, 877, 890, 910, 929, 947, 952, 965, 967, 983, 993, 1001, 1015, 1023, 1032, 1044, 1054, 1059, 1073, 1087, 1088, 1094, 1100, 1115, 1138, 1149, 1165, 1170, 1186, 1191, 1195, 1227, 1233, 1242, 1251, 1262, 1266, 1276, 1283, 1291, 1302, 1303, 1314, 1320, 1330, 1338, 1346, 1352, 1367, 1374, 1376, 1378, 1382, 1390, 1393, 1399, 1409, 1412, 1414, 1434, 1462, 1470, 1478, 1490, 1490, 1490, 1498, 1499, 1502, 1503, 1505, 1509, 1516, 1517, 1522, 1560, 1614, 2915, 2925, 2936, 2958, 2968, 3004, 3030, 3033, 3037, 3041, 3046, 3053, 3054, 3055, 3067, 3070, 3075, 3076, 3082, 3096, 3098, 3100, 3108, 3109, 3122, 3132, 3134, 3159, 3538
Zero-point energy: 1224 kJ/mol
Entropy at 298.15 K (vibrations below 60 cm^-1 counted as 60): 639.6 J/(mol K)
Rotational constants (GHz): 0.381, 0.126, 0.117

CCc1cnc(CCN2CC[C@]34CNCS[C@@H]3CCC[C@@H]4C2)nn1, C18H29N5S:

Vibrational wavenumbers, cm⁻¹: 22, 40, 44, 51, 54, 88, 94, 137, 152, 181, 184, 199, 225, 230, 255, 272, 297, 315, 332, 338, 347, 360, 368, 388, 394, 412, 417, 436, 460, 490, 504, 511, 523, 559, 601, 632, 658, 661, 690, 713, 739, 764, 776, 793, 810, 817, 843, 849, 857, 886, 904, 918, 939, 943, 959, 976, 982, 986, 993, 1000, 1016, 1036, 1048, 1056, 1063, 1071, 1085, 1092, 1098, 1100, 1115, 1134, 1159, 1164, 1171, 1178, 1184, 1192, 1216, 1226, 1237, 1252, 1254, 1268, 1276, 1278, 1300, 1301, 1307, 1309, 1316, 1336, 1346, 1352, 1354, 1365, 1366, 1377, 1377, 1384, 1386, 1388, 1394, 1404, 1411, 1412, 1430, 1460, 1470, 1484, 1486, 1488, 1491, 1495, 1497, 1500, 1504, 1504, 1507, 1510, 1515, 1520, 1559, 1613, 2906, 2930, 2940, 2977, 2992, 3016, 3017, 3026, 3035, 3037, 3046, 3054, 3054, 3058, 3070, 3075, 3077, 3077, 3084, 3100, 3102, 3102, 3109, 3122, 3124, 3126, 3136, 3158, 3533
Zero-point energy: 1224 kJ/mol
Entropy at 298.15 K (vibrations below 60 cm^-1 counted as 60): 634.7 J/(mol K)
Rotational constants (GHz): 0.366, 0.164, 0.135

CCc1cnc(CN)c(SC)c1, C9H14N2S:

Vibrational wavenumbers, cm⁻¹: 29, 60, 77, 84, 125, 166, 176, 201, 229, 253, 288, 316, 328, 404, 419, 462, 485, 554, 617, 691, 722, 739, 791, 803, 880, 908, 928, 960, 990, 995, 1006, 1022, 1056, 1082, 1094, 1096, 1159, 1219, 1246, 1267, 1292, 1294, 1319, 1361, 1364, 1414, 1418, 1433, 1475, 1489, 1496, 1502, 1505, 1514, 1519, 1593, 1634, 1653, 3017, 3038, 3044, 3044, 3085, 3110, 3119, 3121, 3142, 3148, 3153, 3174, 3489, 3575
Zero-point energy: 577 kJ/mol
Entropy at 298.15 K (vibrations below 60 cm^-1 counted as 60): 478.6 J/(mol K)
Rotational constants (GHz): 1.274, 0.539, 0.416

CCc1cnc(CNc2cccnc2)cn1, C12H14N4:

Vibrational wavenumbers, cm⁻¹: 21, 38, 47, 60, 93, 118, 177, 205, 227, 242, 285, 368, 378, 417, 420, 453, 519, 528, 564, 603, 622, 649, 668, 720, 774, 783, 798, 806, 862, 894, 907, 913, 929, 956, 983, 994, 1028, 1033, 1052, 1064, 1078, 1095, 1130, 1157, 1187, 1216, 1249, 1252, 1263, 1277, 1285, 1324, 1339, 1350, 1364, 1376, 1407, 1411, 1451, 1490, 1506, 1511, 1515, 1519, 1526, 1536, 1582, 1625, 1633, 1643, 2954, 3037, 3044, 3053, 3097, 3123, 3133, 3144, 3165, 3178, 3182, 3195, 3208, 3567
Zero-point energy: 649 kJ/mol
Entropy at 298.15 K (vibrations below 60 cm^-1 counted as 60): 503.0 J/(mol K)
Rotational constants (GHz): 2.226, 0.182, 0.173